Computed enthalpies of homolysis (isolated molecules, 298.15 K, ±2 kJ/mol)

NCN1CCN(CN)CC1

bond: radicals formed, enthalpy of homolysis (kJ/mol)
N-H: [NH]CN1CCN(CN)CC1 + [H], 423.3
C-H: N[CH]N1CCN(CN)CC1 + [H], 392.2
C-H: NCN1[CH]CN(CN)CC1 + [H], 390.7
C-N: [NH2] + [CH2]N1CCN(CN)CC1, 337.9
C-N: [CH2]N + NCN1CC[N]CC1, 323.0

COC(=O)CC(C)CCO

O-H: COC(=O)CC(C)CC[O] + [H], 449.5
C-H: [CH2]C(CCO)CC(=O)OC + [H], 426.3
C-O: C[O] + CC(C[C]=O)CCO, 425.9
C-H: COC(=O)CC(C)[CH]CO + [H], 420.1
C-H: [CH2]OC(=O)CC(C)CCO + [H], 417.5
C-C: CO[C]=O + [CH2]C(C)CCO, 403.7
C-O: [CH2]CC(C)CC(=O)OC + [OH], 403.1
C-H: COC(=O)C[C](C)CCO + [H], 401.6
C-H: COC(=O)CC(C)C[CH]O + [H], 391.9
C-H: COC(=O)[CH]C(C)CCO + [H], 389.2
C-C: C[CH]CC(=O)OC + [CH2]CO, 379.7
C-O: [CH3] + CC(CCO)CC([O])=O, 372.0
C-C: [CH2]C(C)CC(=O)OC + [CH2]O, 371.6
C-C: COC(=O)C[CH]CCO + [CH3], 370.1
C-C: [CH2]C(=O)OC + C[CH]CCO, 363.5

C=C(C)C1CCC(c2ccc(F)cc2)C1

C-F: C=C(C)C1CCC(c2cc[c]cc2)C1 + [F], 529.4
C-H: C=C(C)C1CCC(c2c[c]c(F)cc2)C1 + [H], 480.6
C-H: C=C(C)C1CCC(c2[c]cc(F)cc2)C1 + [H], 469.0
C-H: [CH]=C(C)C1CCC(c2ccc(F)cc2)C1 + [H], 467.7
C-C: C=C(C)C1C[CH]CC1 + Fc1cc[c]cc1, 419.5
C-C: C=[C]C1CCC(c2ccc(F)cc2)C1 + [CH3], 412.4
C-H: C=C(C)C1[CH]CC(c2ccc(F)cc2)C1 + [H], 403.6
C-H: C=C(C)C1[CH]C(c2ccc(F)cc2)CC1 + [H], 402.5
C-H: C=C(C)C1C[CH]C(c2ccc(F)cc2)C1 + [H], 401.4
C-C: C=[C]C + Fc1ccc(C2C[CH]CC2)cc1, 395.3
C-H: [CH2]C(=C)C1CCC(c2ccc(F)cc2)C1 + [H], 371.3
C-H: C=C(C)C1CC[C](c2ccc(F)cc2)C1 + [H], 347.4
C-H: C=C(C)[C]1CCC(c2ccc(F)cc2)C1 + [H], 344.4

CP(C)C=Cc1ccccc1

C-C: [CH]=CP(C)C + [c]1ccccc1, 482.9
C-H: CP(C)C=Cc1cc[c]cc1 + [H], 472.5
C-H: CP(C)C=Cc1c[c]ccc1 + [H], 470.9
C-H: CP(C)C=Cc1[c]cccc1 + [H], 468.9
C-H: CP(C)[C]=Cc1ccccc1 + [H], 424.5
C-H: CP(C)C=[C]c1ccccc1 + [H], 423.6
C-H: [CH2]P(C)C=Cc1ccccc1 + [H], 408.6
C-P: C[P]C + [CH]=Cc1ccccc1, 355.5
C-P: [CH3] + C[P]C=Cc1ccccc1, 285.6

CC(C)CCCC=O

C-H: [CH2]C(C)CCCC=O + [H], 425.7
C-H: CC(C)[CH]CCC=O + [H], 414.4
C-H: CC(C)C[CH]CC=O + [H], 413.6
C-H: C[C](C)CCCC=O + [H], 405.0
C-H: CC(C)CC[CH]C=O + [H], 378.6
C-H: CC(C)CCC[C]=O + [H], 373.0
C-C: [CH2]C(C)C + [CH2]CC=O, 371.2
C-C: [CH3] + C[CH]CCCC=O, 368.4
C-C: C[CH]C + [CH2]CCC=O, 365.1
C-C: [CH2]CCC(C)C + [CH]=O, 350.7
C-C: [CH2]CC(C)C + [CH2]C=O, 345.4

C[Si](C)(C)C(Cl)CCC(F)F

C-F: C[Si](C)(C)C(Cl)CC[CH]F + [F], 506.2
C-H: C[Si](C)(C)C(Cl)C[CH]C(F)F + [H], 424.1
C-H: [CH2][Si](C)(C)C(Cl)CCC(F)F + [H], 423.9
C-H: C[Si](C)(C)C(Cl)CC[C](F)F + [H], 422.7
C-H: C[Si](C)(C)C(Cl)[CH]CC(F)F + [H], 408.2
C-C: [CH2]CC(Cl)[Si](C)(C)C + F[CH]F, 402.9
C-Si: [CH3] + C[Si](C)C(Cl)CCC(F)F, 387.8
C-H: C[Si](C)(C)[C](Cl)CCC(F)F + [H], 386.6
C-C: [CH2]C(Cl)[Si](C)(C)C + [CH2]C(F)F, 378.1
C-Si: C[Si](C)C + FC(F)CC[CH]Cl, 365.7
C-C: C[Si](C)(C)[CH]Cl + [CH2]CC(F)F, 351.5
C-Cl: C[Si](C)(C)[CH]CCC(F)F + [Cl], 347.0